Computed conformers (isolated molecules, atoms numbered as in the SMILES, hydrogens last, from a machine-learned potential, ±0.1 kcal/mol)

C[C@]1(F)OCC[C@]2(CC(=O)N3CC[C@H](C(=O)O)C3)CNCC[C@@H]21

conformer: shape | energy above the lowest (kcal/mol)
1: C6-C7-C8-C9 -64°; C7-C8-C9-O10 67°; C8-C9-N11-C12 178°; C13-C14-C15-O16 -114°; C14-C15-O17-H38 -180° | 0.00
2: C6-C7-C8-C9 -50°; C7-C8-C9-O10 -70°; C8-C9-N11-C12 1°; C13-C14-C15-O16 -88°; C14-C15-O17-H38 -177° | 1.90
3: C6-C7-C8-C9 -173°; C7-C8-C9-O10 -70°; C8-C9-N11-C12 178°; C13-C14-C15-O16 -110°; C14-C15-O17-H38 -179° | 2.81
4: C6-C7-C8-C9 60°; C7-C8-C9-O10 -76°; C8-C9-N11-C12 11°; C13-C14-C15-O16 -4°; C14-C15-O17-H38 174° | 3.14
5: C6-C7-C8-C9 -67°; C7-C8-C9-O10 -73°; C8-C9-N11-C12 177°; C13-C14-C15-O16 -95°; C14-C15-O17-H38 -177° | 3.40

C[C@]1(F)OCC[C@]2(CC(=O)N3CC[C@@H](C(=O)O)C3)CNCC[C@H]21

1: C6-C7-C8-C9 -86°; C7-C8-C9-O10 54°; C8-C9-N11-C12 -8°; C13-C14-C15-O16 -109°; C14-C15-O17-H38 1°; C1 on C2 equatorial; F3 on C2 axial; C8 on C7 axial; C19 on C7 equatorial; C22 on C23 equatorial; C6 on C7 equatorial; C8 on C7 axial; C2 on C23 equatorial; hydrogen bond O17-H···N20 2.20 Å | 0.00
2: C6-C7-C8-C9 -77°; C7-C8-C9-O10 -81°; C8-C9-N11-C12 178°; C13-C14-C15-O16 3°; C14-C15-O17-H38 -179°; C1 on C2 equatorial; F3 on C2 axial; C8 on C7 axial; C19 on C7 equatorial; C22 on C23 equatorial; C6 on C7 equatorial; C8 on C7 axial; C2 on C23 equatorial | 0.89
3: C6-C7-C8-C9 -57°; C7-C8-C9-O10 -10°; C8-C9-N11-C12 2°; C13-C14-C15-O16 14°; C14-C15-O17-H38 -177°; C1 on C2 equatorial; F3 on C2 axial; C8 on C7 axial; C19 on C7 equatorial; C22 on C23 equatorial; C6 on C7 equatorial; C8 on C7 axial; C2 on C23 equatorial | 1.15
4: C6-C7-C8-C9 -54°; C7-C8-C9-O10 -18°; C8-C9-N11-C12 -179°; C13-C14-C15-O16 -114°; C14-C15-O17-H38 -179°; C1 on C2 equatorial; F3 on C2 axial; C8 on C7 axial; C19 on C7 equatorial; C22 on C23 equatorial; C6 on C7 equatorial; C8 on C7 axial; C2 on C23 equatorial | 1.86
5: C6-C7-C8-C9 -57°; C7-C8-C9-O10 -74°; C8-C9-N11-C12 178°; C13-C14-C15-O16 -7°; C14-C15-O17-H38 178° | 4.84

C[C@]1(F)OCC[C@@]2(CC(=O)N3CC[C@H](C(=O)O)C3)CNCC[C@@H]21

1: C6-C7-C8-C9 75°; C7-C8-C9-O10 -62°; C8-C9-N11-C12 -2°; C13-C14-C15-O16 -83°; C14-C15-O17-H38 -177° | 0.00
2: C6-C7-C8-C9 75°; C7-C8-C9-O10 -61°; C8-C9-N11-C12 178°; C13-C14-C15-O16 -9°; C14-C15-O17-H38 179° | 0.01
3: C6-C7-C8-C9 76°; C7-C8-C9-O10 -57°; C8-C9-N11-C12 -174°; C13-C14-C15-O16 1°; C14-C15-O17-H38 -180° | 0.54
4: C6-C7-C8-C9 64°; C7-C8-C9-O10 -2°; C8-C9-N11-C12 1°; C13-C14-C15-O16 -12°; C14-C15-O17-H38 178° | 0.92
5: C6-C7-C8-C9 76°; C7-C8-C9-O10 -53°; C8-C9-N11-C12 7°; C13-C14-C15-O16 -7°; C14-C15-O17-H38 178° | 3.44

CC(=O)C[SiH2]OCc1ccc(C#N)cc1

1: C1-C2-C4-Si5 -111°; C2-C4-Si5-O6 58°; C4-Si5-O6-C7 -104°; Si5-O6-C7-C8 103°; O6-C7-C8-C9 -108° | 0.00
2: C1-C2-C4-Si5 83°; C2-C4-Si5-O6 38°; C4-Si5-O6-C7 57°; Si5-O6-C7-C8 -159°; O6-C7-C8-C9 -82° | 0.10
3: C1-C2-C4-Si5 -72°; C2-C4-Si5-O6 -58°; C4-Si5-O6-C7 121°; Si5-O6-C7-C8 -71°; O6-C7-C8-C9 -54° | 0.47
4: C1-C2-C4-Si5 -93°; C2-C4-Si5-O6 -74°; C4-Si5-O6-C7 75°; Si5-O6-C7-C8 -143°; O6-C7-C8-C9 -92° | 0.49
5: C1-C2-C4-Si5 145°; C2-C4-Si5-O6 -55°; C4-Si5-O6-C7 -59°; Si5-O6-C7-C8 95°; O6-C7-C8-C9 -148° | 0.79

OCC/C=N/COC(F)(F)F

1: H12-O1-C2-C3 65°; O1-C2-C3-C4 -64°; C2-C3-C4-N5 7°; C4-N5-C6-O7 -1°; N5-C6-O7-C8 164°; hydrogen bond O1-H···N5 2.16 Å | 0.00
2: H12-O1-C2-C3 -66°; O1-C2-C3-C4 64°; C2-C3-C4-N5 -4°; C4-N5-C6-O7 134°; N5-C6-O7-C8 -80°; hydrogen bond O1-H···N5 2.19 Å | 1.50
3: H12-O1-C2-C3 -67°; O1-C2-C3-C4 63°; C2-C3-C4-N5 -3°; C4-N5-C6-O7 131°; N5-C6-O7-C8 -175°; hydrogen bond O1-H···N5 2.20 Å | 2.06
4: H12-O1-C2-C3 175°; O1-C2-C3-C4 -64°; C2-C3-C4-N5 -121°; C4-N5-C6-O7 0°; N5-C6-O7-C8 -101° | 2.22
5: H12-O1-C2-C3 176°; O1-C2-C3-C4 -63°; C2-C3-C4-N5 -118°; C4-N5-C6-O7 -132°; N5-C6-O7-C8 90° | 4.06

C[S@](=O)c1ncccc1C1CC1

1: C1-S2-C4-N5 -15°; C8-C9-C10-C11 -37° | 0.00
2: C1-S2-C4-N5 -88°; C8-C9-C10-C11 87° | 0.39
3: C1-S2-C4-N5 -13°; C8-C9-C10-C11 31° | 0.71
4: C1-S2-C4-N5 -64°; C8-C9-C10-C11 -18° | 0.93